**Reaction energies, calculated (isolated molecules, 298.15 K, ±0.9 kcal/mol)**

reaction,type,heat of reaction (kcal/mol)
CN(C)c1ccc2cc(Cl)oc2c1 + O[N+](=O)[O-] -> CN(C)c1cc2oc(Cl)cc2cc1[N+](=O)[O-] + O,nitration of the aromatic ring with nitric acid,-24.2
CN(C)c1ccc2cc(Cl)oc2c1 + ClCl -> CN(C)c1cc(Cl)c2cc(Cl)oc2c1 + Cl,chlorination of the aromatic ring,-29.8
CN(C)c1ccc2cc(Cl)oc2c1 + ClCl -> CN(CCl)c1ccc2cc(Cl)oc2c1 + Cl,chlorination of a saturated carbon,-33.1
CN(C)c1ccc2cc(Cl)oc2c1 + ClCl -> CN(C)c1ccc2c(Cl)c(Cl)oc2c1 + Cl,chlorination of the aromatic ring,-26.3
CN(C)c1ccc2cc(Cl)oc2c1 + O[N+](=O)[O-] -> CN(C)c1ccc2c([N+](=O)[O-])c(Cl)oc2c1 + O,nitration of the aromatic ring with nitric acid,-25.7
CN(C)c1ccc2cc(N(C)C)oc2c1 + ClCl -> CN(C)c1cc(Cl)c2cc(N(C)C)oc2c1 + Cl,chlorination of the aromatic ring,-30.3
CN(C)c1ccc2cc(N(C)C)oc2c1 + ClCl -> CN(C)c1cc2cc(Cl)c(N(C)C)cc2o1 + Cl,chlorination of the aromatic ring,-28.0
CN(C)c1ccc2cc(N(C)C)oc2c1 + ClCl -> CN(C)c1cc2ccc(N(C)CCl)cc2o1 + Cl,chlorination of a saturated carbon,-33.5
CN(C)c1ccc2cc(N(C)C)oc2c1 + ClCl -> CN(C)c1ccc2cc(N(C)CCl)oc2c1 + Cl,chlorination of a saturated carbon,-32.5
CN(C)c1ccc2cc(N(C)C)oc2c1 + O[N+](=O)[O-] -> CN(C)c1cc([N+](=O)[O-])c2cc(N(C)C)oc2c1 + O,nitration of the aromatic ring with nitric acid,-33.0
CN(C)c1ccc2cc(N(C)C)oc2c1 + O[N+](=O)[O-] -> CN(C)c1cc2cc([N+](=O)[O-])c(N(C)C)cc2o1 + O,nitration of the aromatic ring with nitric acid,-26.2
CN(C)c1ccc2cc(N)oc2c1 + ClCl -> CN(C)c1ccc2cc(N)oc2c1Cl + Cl,chlorination of the aromatic ring,-26.8
CN(C)c1ccc2cc(N)oc2c1 + ClCl -> CN(C)c1cc(Cl)c2cc(N)oc2c1 + Cl,chlorination of the aromatic ring,-30.4
CN(C)c1ccc2cc(N)oc2c1 + O[N+](=O)[O-] -> CN(C)c1cc([N+](=O)[O-])c2cc(N)oc2c1 + O,nitration of the aromatic ring with nitric acid,-33.1
CN(C)c1ccc2cc(N)oc2c1 + O[N+](=O)[O-] -> CN(C)c1cc2oc(N)cc2cc1[N+](=O)[O-] + O,nitration of the aromatic ring with nitric acid,-26.3
CN(C)c1ccc2cc(N)oc2c1 + ClCl -> CN(CCl)c1ccc2cc(N)oc2c1 + Cl,chlorination of a saturated carbon,-33.8